Electron affinities of radicals, computed (gas phase, 298.15 K, machine-learned potential, ±2 kJ/mol)

| radical | anion | electron affinity (kJ/mol) |
| --- | --- | --- |
| [CH2]C(=O)c1cc(C(=O)O)nc(C(F)(F)F)n1 | [CH2-]C(=O)c1cc(C(=O)O)nc(C(F)(F)F)n1 | 287 |
| CC(=O)c1cc(C([O])=O)nc(C(F)(F)F)n1 | CC(=O)c1cc(C(=O)[O-])nc(C(F)(F)F)n1 | 415 |
| [NH]C(=O)c1cc2ccc(-c3ccccc3)cc2o1 | [NH-]C(=O)c1cc2ccc(-c3ccccc3)cc2o1 | 316 |
| C[C](O)C(=O)OCN(C)C | C[C-](O)C(=O)OCN(C)C | 115 |
| CC([O])C(=O)OCN(C)C | CC([O-])C(=O)OCN(C)C | 243 |
| [NH]C1CCCCC1Cl | [NH-]C1CCCCC1Cl | 126 |